Calculated bond dissociation enthalpy by substituent (isolated molecules, 298.15 K, machine-learned potential, ±0.02 eV):

substituent: molecule; product; bond dissociation enthalpy (eV)
tert-butyl: CC(C)(C)CNCS(C)(=O)=O; CC(C)(C)C[N]CS(C)(=O)=O + [H]; 4.089
hydroxymethyl: CS(=O)(=O)CNCCO; CS(=O)(=O)C[N]CCO + [H]; 4.098
benzyl: CS(=O)(=O)CNCCc1ccccc1; CS(=O)(=O)C[N]CCc1ccccc1 + [H]; 4.103
ethyl: CCCNCS(C)(=O)=O; CCC[N]CS(C)(=O)=O + [H]; 4.107
isopropyl: CC(C)CNCS(C)(=O)=O; CC(C)C[N]CS(C)(=O)=O + [H]; 4.110
methyl: CCNCS(C)(=O)=O; CC[N]CS(C)(=O)=O + [H]; 4.132
H: CNCS(C)(=O)=O; C[N]CS(C)(=O)=O + [H]; 4.136
cyclopropyl: CS(=O)(=O)CNCC1CC1; CS(=O)(=O)C[N]CC1CC1 + [H]; 4.142
vinyl: C=CCNCS(C)(=O)=O; C=CC[N]CS(C)(=O)=O + [H]; 4.172
amino: CS(=O)(=O)CNCN; CS(=O)(=O)C[N]CN + [H]; 4.173
trifluoromethyl: CS(=O)(=O)CNCC(F)(F)F; CS(=O)(=O)C[N]CC(F)(F)F + [H]; 4.175
aminomethyl: CS(=O)(=O)CNCCN; CS(=O)(=O)C[N]CCN + [H]; 4.178
phenyl: CS(=O)(=O)CNCc1ccccc1; CS(=O)(=O)C[N]Cc1ccccc1 + [H]; 4.186
mercapto: CS(=O)(=O)CNCS; CS(=O)(=O)C[N]CS + [H]; 4.195
ethynyl: C#CCNCS(C)(=O)=O; C#CC[N]CS(C)(=O)=O + [H]; 4.216
carbamoyl: CS(=O)(=O)CNCC(N)=O; CS(=O)(=O)C[N]CC(N)=O + [H]; 4.226
dimethylamino: CN(C)CNCS(C)(=O)=O; CN(C)C[N]CS(C)(=O)=O + [H]; 4.230
hydroxy: CS(=O)(=O)CNCO; CS(=O)(=O)C[N]CO + [H]; 4.230
cyano: CS(=O)(=O)CNCC#N; CS(=O)(=O)C[N]CC#N + [H]; 4.244
methoxy: COCNCS(C)(=O)=O; COC[N]CS(C)(=O)=O + [H]; 4.245
acetamido: CC(=O)NCNCS(C)(=O)=O; CC(=O)NC[N]CS(C)(=O)=O + [H]; 4.247
methylthio: CSCNCS(C)(=O)=O; CSC[N]CS(C)(=O)=O + [H]; 4.256
methylsulfonyl: CS(=O)(=O)CNCS(C)(=O)=O; CS(=O)(=O)C[N]CS(C)(=O)=O + [H]; 4.270
formyl: CS(=O)(=O)CNCC=O; CS(=O)(=O)C[N]CC=O + [H]; 4.291
carboxy: CS(=O)(=O)CNCC(=O)O; CS(=O)(=O)C[N]CC(=O)O + [H]; 4.307
bromo: CS(=O)(=O)CNCBr; CS(=O)(=O)C[N]CBr + [H]; 4.316
methoxycarbonyl: COC(=O)CNCS(C)(=O)=O; COC(=O)C[N]CS(C)(=O)=O + [H]; 4.316
acetyl: CC(=O)CNCS(C)(=O)=O; CC(=O)C[N]CS(C)(=O)=O + [H]; 4.322
chloro: CS(=O)(=O)CNCCl; CS(=O)(=O)C[N]CCl + [H]; 4.331
fluoro: CS(=O)(=O)CNCF; CS(=O)(=O)C[N]CF + [H]; 4.357
acetoxy: CC(=O)OCNCS(C)(=O)=O; CC(=O)OC[N]CS(C)(=O)=O + [H]; 4.376
nitro: CS(=O)(=O)CNC[N+](=O)[O-]; CS(=O)(=O)C[N]C[N+](=O)[O-] + [H]; 4.396